**Proton affinities (calculated, gas phase, 298.15 K, ±0.5 kcal/mol)**

**NCCc1cccc(C2CC2)c1**

ion formed	atom	proton affinity (kcal/mol)
[NH3+]CCc1cccc(C2CC2)c1	N	225.0

**NCCc1cccc(CO)c1**

ion formed	atom	proton affinity (kcal/mol)
[NH3+]CCc1cccc(CO)c1	N	226.7

**NCCc1cccc(F)c1**

ion formed	atom	proton affinity (kcal/mol)
[NH3+]CCc1cccc(F)c1	N	220.5

**NCCc1cccc(N)c1**

ion formed	atom	proton affinity (kcal/mol)
Nc1cccc(CC[NH3+])c1	N	226.6
NCCc1cccc([NH3+])c1	N	214.8